**Torsional energies of N[C@@H]1C=CCCC1, computed (gas phase, the rest relaxed at each angle, atoms numbered as in the SMILES, hydrogens last, ±0.1 kcal/mol)**

H8-N1-C2-C3 angle (degrees): torsional energy (kcal/mol)
0: 2.6
30: 1.3
60: 0.0
90: 0.9
120: 2.5
150: 1.8
180: 0.8
210: 1.5
240: 2.3
270: 1.0
300: 0.0
330: 1.2